Reaction energies, calculated (gas phase, 298.15 K, from a machine-learned potential, ±0.9 kcal/mol)

reaction: type, ΔH (kcal/mol), Gibbs energy of reaction (kcal/mol)
CC(=O)Nc1cccc(C=CCC(C)(C)C)c1 + water (O) = acetic acid (CC(=O)O) + CC(C)(C)CC=Cc1cccc(N)c1: hydrolysis of the C(=O)-N bond, 1.8, 0.2
CC(=O)Nc1cccc(C=CCC(C)(C)C)c1 + hydrogen ([H][H]) = CC(=O)Nc1cccc(CCCC(C)(C)C)c1: hydrogenation of the C=C bond, -25.1, -15.8
CC(=O)Nc1cccc(C=CCC(C)(C)C)c1 + water (O) = CC(=O)Nc1cccc(CC(O)CC(C)(C)C)c1: addition of water to the C=C bond, -7.3, 4.7
CC(=O)Nc1cccc(C=CCC(C)(C)C)c1 + chlorine (ClCl) = CC(=O)Nc1cc(C=CCC(C)(C)C)ccc1Cl + hydrogen chloride (Cl): chlorination of the aromatic ring, -30.5, -29.6
CC(=O)Nc1cccc(C=CCC(C)(C)C)c1 + methane (C) = isobutane (CC(C)C) + CCC=Cc1cccc(NC(C)=O)c1: exchange of groups with methane, 5.4, 2.8
CC(=O)Nc1cccc(C=CCC(C)(C)C)c1 + hydrogen bromide (Br) = CC(=O)Nc1cccc(C(Br)CCC(C)(C)C)c1: addition of hydrogen bromide to the C=C bond, -13.7, -2.3
CC(=O)Nc1cccc(C=CCC(C)(C)C)c1 + 1,3-butadiene (C=CC=C) = CC(=O)Nc1cccc(C2CC=CCC2CC(C)(C)C)c1: Diels-Alder reaction with 1,3-butadiene, -34.0, -17.8
CC(=O)Nc1cccc(C=CCC(C)(C)C)c1 + chlorine (ClCl) = CC(=O)Nc1cccc(C=CCC(C)(C)CCl)c1 + hydrogen chloride (Cl): chlorination of a saturated carbon, -29.0, -27.8
CC(=O)Nc1cccc(C=CCC(F)(F)F)c1 + bromine (BrBr) = CC(=O)Nc1cccc(C(Br)C(Br)CC(F)(F)F)c1: addition of bromine to the C=C bond, -22.6, -9.9
CC(=O)Nc1cccc(C=CCC(F)(F)F)c1 + water (O) = CC(=O)Nc1cccc(CC(O)CC(F)(F)F)c1: addition of water to the C=C bond, -8.5, 3.6
CC(=O)Nc1cccc(C=CCC(F)(F)F)c1 + hydrogen ([H][H]) = CC(=O)Nc1cccc(CCCC(F)(F)F)c1: hydrogenation of the C=C bond, -27.3, -18.1
CC(=O)Nc1cccc(C=CCC(F)(F)F)c1 + 1,3-butadiene (C=CC=C) = CC(=O)Nc1cccc(C2CC=CCC2CC(F)(F)F)c1: Diels-Alder reaction with 1,3-butadiene, -37.0, -21.4
CC(=O)Nc1cccc(C=CCC(F)(F)F)c1 + methane (C) = C=Cc1cccc(NC(C)=O)c1 + CCC(F)(F)F: exchange of groups with methane, 3.8, 1.1
CC(=O)Nc1cccc(C=CCC(F)(F)F)c1 + hydrogen bromide (Br) = CC(=O)Nc1cccc(C(Br)CCC(F)(F)F)c1: addition of hydrogen bromide to the C=C bond, -14.8, -3.4
CC(=O)Nc1cccc(C=CCC(F)(F)F)c1 + chlorine (ClCl) = CC(=O)Nc1cccc(C=CC(Cl)C(F)(F)F)c1 + hydrogen chloride (Cl): chlorination of a saturated carbon, -24.7, -23.8
CC(=O)Nc1cccc(C=CCC(F)(F)F)c1 + methane (C) = ethane (CC) + O=CNc1cccc(C=CCC(F)(F)F)c1: exchange of groups with methane, 8.8, 8.6
CC(=O)Nc1cccc(C=CCC=O)c1 + bromine (BrBr) = CC(=O)Nc1cccc(C(Br)C(Br)CC=O)c1: addition of bromine to the C=C bond, -26.0, -13.4
CC(=O)Nc1cccc(C=CCC=O)c1 + water (O) = acetic acid (CC(=O)O) + Nc1cccc(C=CCC=O)c1: hydrolysis of the C(=O)-N bond, 1.2, -0.2
CC(=O)Nc1cccc(C=CCC=O)c1 + methanol (CO) = COC(O)CC=Cc1cccc(NC(C)=O)c1: addition of methanol to the carbonyl group, -12.4, 0.8
CC(=O)Nc1cccc(C=CCC=O)c1 + chlorine (ClCl) = CC(=O)Nc1cccc(C=CCC=O)c1Cl + hydrogen chloride (Cl): chlorination of the aromatic ring, -29.7, -28.6
CC(=O)Nc1cccc(C=CCC=O)c1 + hydrogen ([H][H]) = CC(=O)Nc1cccc(C=CCCO)c1: hydrogenation of the C=O bond, -18.4, -9.3
CC(=O)Nc1cccc(C=CCC=O)c1 + hydrogen peroxide (OO) = CC(=O)Nc1cccc(C=CCC(=O)O)c1 + water (O): oxidation of the C(=O)-H group with hydrogen peroxide, -88.8, -87.1
CC(=O)Nc1cccc(C=CCC=O)c1 + hydrogen ([H][H]) = CC(=O)Nc1cccc(CCCC=O)c1: hydrogenation of the C=C bond, -27.9, -18.4
CC(=O)Nc1cccc(C=CCC=O)c1 + hydrogen bromide (Br) = CC(=O)Nc1cccc(CC(Br)CC=O)c1: addition of hydrogen bromide to the C=C bond, -15.7, -3.8
CC(=O)Nc1cccc(C=CCCN)c1 + hydrogen chloride (Cl) = CC(=O)Nc1cccc(CC(Cl)CCN)c1: addition of hydrogen chloride to the C=C bond, -13.6, -1.3
CC(=O)Nc1cccc(C=CCCN)c1 + hydrogen bromide (Br) = CC(=O)Nc1cccc(C(Br)CCCN)c1: addition of hydrogen bromide to the C=C bond, -14.2, -2.4
CC(=O)Nc1cccc(C=CCCN)c1 + hydrogen chloride (Cl) = CC(=O)Nc1cccc(C(Cl)CCCN)c1: addition of hydrogen chloride to the C=C bond, -11.3, 0.3
CC(=O)Nc1cccc(C=CCCN)c1 + hydrogen bromide (Br) = CC(=O)Nc1cccc(CC(Br)CCN)c1: addition of hydrogen bromide to the C=C bond, -15.5, -2.9
CC(=O)Nc1cccc(C=CCCN)c1 + chlorine (ClCl) = CC(=O)Nc1cccc(C=CCCN)c1Cl + hydrogen chloride (Cl): chlorination of the aromatic ring, -29.1, -28.1
CC(=O)Nc1cccc(C=CCCN)c1 + chlorine (ClCl) = CC(=O)Nc1cccc(C=CCC(N)Cl)c1 + hydrogen chloride (Cl): chlorination of a saturated carbon, -35.2, -34.3
CC(=O)Nc1cccc(C=CCCN)c1 + nitric acid (O[N+](=O)[O-]) = CC(=O)Nc1ccc([N+](=O)[O-])c(C=CCCN)c1 + water (O): nitration of the aromatic ring with nitric acid, -27.1, -24.9
CC(=O)Nc1cccc(C=CCCN)c1 + chlorine (ClCl) = CC(=O)Nc1cccc(C=CC(Cl)CN)c1 + hydrogen chloride (Cl): chlorination of a saturated carbon, -30.8, -29.8